Calculated enthalpies of isomers (gas phase, 298.15 K, ±1.3 kJ/mol)

**C8H14OS3**

isomer: ΔH relative to the lowest isomer listed (kJ/mol)
CS[C@]1(S)C[C@H]2CCOC[C@H]2S1: 1.0
CS[C@]1(S)C[C@@H]2CCOC[C@@H]2S1: 0.0
CS[C@]1(S)C[C@@H]2CCOC[C@H]2S1: 3.7
CS[C@]1(S)C[C@H]2CCOC[C@@H]2S1: 5.4

**C16H26N2O4**

CC(=O)N[C@H]1CN(C(=O)C[C@H]2C[C@H]2O)CC[C@@H]2CCOC[C@@H]21: 0.5
CC(=O)N[C@H]1CN(C(=O)C[C@@H]2C[C@H]2O)CC[C@@H]2CCOC[C@@H]21: 0.0
CC(=O)N[C@H]1CN(C(=O)C[C@@H]2C[C@H]2O)CC[C@@H]2CCOC[C@H]21: 18.4
CC(=O)N[C@H]1CN(C(=O)C[C@H]2C[C@@H]2O)CC[C@@H]2CCOC[C@@H]21: 13.8

**C5H14NOP**

CN(C)C[P@H]CCO: 55.5
COC[P@H]CN(C)C: 120.5
CO[C@H](N)CP(C)C: 0.0
CP(C)COCCN: 31.0